**Calculated conformers (isolated molecules, atoms numbered as in the SMILES, hydrogens last, ±0.4 kJ/mol)**

Nc1[nH]ccc1S(=O)(=O)Nc1ncn[nH]1:

conformer	shape	energy above the lowest (kJ/mol)
1	H16-N1-C2-N3 -169°; C5-C6-S7-O8 171°; C6-S7-N10-C11 66°; S7-N10-C11-N12 -139°; hydrogen bond N1-H···O8 2.09 Å; hydrogen bond N15-H···O9 2.20 Å	0.0
2	H16-N1-C2-N3 37°; C5-C6-S7-O8 -43°; C6-S7-N10-C11 55°; S7-N10-C11-N12 -139°; hydrogen bond N1-H···O9 2.09 Å	2.8
3	H16-N1-C2-N3 -171°; C5-C6-S7-O8 41°; C6-S7-N10-C11 160°; S7-N10-C11-N12 150°; hydrogen bond N1-H···O9 2.05 Å; hydrogen bond N15-H···O8 2.14 Å	9.8

Nc1[nH]cnc1CSc1cnc2cncnc2c1:

conformer	shape	energy above the lowest (kJ/mol)
1	H19-N1-C2-N3 -180°; N5-C6-C7-S8 145°; C6-C7-S8-C9 -56°; C7-S8-C9-C10 170°	0.0
2	H19-N1-C2-N3 111°; N5-C6-C7-S8 76°; C6-C7-S8-C9 53°; C7-S8-C9-C10 101°	1.9
3	H19-N1-C2-N3 175°; N5-C6-C7-S8 -139°; C6-C7-S8-C9 46°; C7-S8-C9-C10 30°	2.5
4	H19-N1-C2-N3 -56°; N5-C6-C7-S8 138°; C6-C7-S8-C9 -45°; C7-S8-C9-C10 -31°	2.5

Nc1[nH]nnc1[C@@H](CCc1nn[nH]n1)Cc1ccccc1:

conformer	shape	energy above the lowest (kJ/mol)
1	H22-N1-C2-N3 -90°; N5-C6-C7-C8 -39°; C6-C7-C8-C9 -175°; C7-C8-C9-C10 57°; C8-C9-C10-N11 -88°	0.0
2	H22-N1-C2-N3 -157°; N5-C6-C7-C8 -35°; C6-C7-C8-C9 -62°; C7-C8-C9-C10 -61°; C8-C9-C10-N11 130°	3.4
3	H22-N1-C2-N3 -161°; N5-C6-C7-C8 -37°; C6-C7-C8-C9 -177°; C7-C8-C9-C10 55°; C8-C9-C10-N11 69°	5.2
4	H22-N1-C2-N3 -153°; N5-C6-C7-C8 -34°; C6-C7-C8-C9 -59°; C7-C8-C9-C10 -172°; C8-C9-C10-N11 -37°	7.4
5	H22-N1-C2-N3 152°; N5-C6-C7-C8 135°; C6-C7-C8-C9 -170°; C7-C8-C9-C10 -178°; C8-C9-C10-N11 -89°	13.3

Nc1c(Br)c(SCOC(F)(F)F)cc2oc(NO)nc12:

conformer	shape	energy above the lowest (kJ/mol)
1	H21-N1-C2-C3 163°; C3-C5-S6-C7 78°; C5-S6-C7-O8 71°; S6-C7-O8-C9 -131°; C7-O8-C9-F10 -61°	0.0
2	H21-N1-C2-C3 23°; C3-C5-S6-C7 76°; C5-S6-C7-O8 70°; S6-C7-O8-C9 -129°; C7-O8-C9-F10 60°	0.4
3	H21-N1-C2-C3 -165°; C3-C5-S6-C7 78°; C5-S6-C7-O8 71°; S6-C7-O8-C9 -131°; C7-O8-C9-F10 -61°	3.6
4	H21-N1-C2-C3 -163°; C3-C5-S6-C7 80°; C5-S6-C7-O8 71°; S6-C7-O8-C9 -158°; C7-O8-C9-F10 63°	3.9
5	H21-N1-C2-C3 -163°; C3-C5-S6-C7 -77°; C5-S6-C7-O8 -71°; S6-C7-O8-C9 163°; C7-O8-C9-F10 -63°	4.2

Nc1c(Br)cc(C(F)(F)[N+](=O)[O-])c([N+](=O)[O-])c1C(F)F:

conformer	shape	energy above the lowest (kJ/mol)
1	H21-N1-C2-C3 168°; C5-C6-C7-F8 139°; C6-C7-N10-O11 -144°; C6-C13-N14-O15 124°; C13-C17-C18-F19 -125°	0.0
2	H21-N1-C2-C3 -167°; C5-C6-C7-F8 -137°; C6-C7-N10-O11 -39°; C6-C13-N14-O15 -124°; C13-C17-C18-F19 172°	9.7

Nc1c(C#Cc2cnccn2)cccc1CC(=O)c1ncccn1:

conformer	shape	energy above the lowest (kJ/mol)
1	H25-N1-C2-C3 -151°; C14-C15-C16-C17 106°; C15-C16-C17-O18 96°; C16-C17-C19-N20 164°; hydrogen bond N1-H···O18 2.09 Å	0.0
2	H25-N1-C2-C3 -14°; C14-C15-C16-C17 106°; C15-C16-C17-O18 96°; C16-C17-C19-N20 161°; hydrogen bond N1-H···O18 2.08 Å	2.7
3	H25-N1-C2-C3 -150°; C14-C15-C16-C17 107°; C15-C16-C17-O18 97°; C16-C17-C19-N20 162°; hydrogen bond N1-H···O18 2.08 Å	2.9
4	H25-N1-C2-C3 11°; C14-C15-C16-C17 -70°; C15-C16-C17-O18 108°; C16-C17-C19-N20 159°; hydrogen bond N1-H···N24 2.14 Å	3.9
5	H25-N1-C2-C3 -15°; C14-C15-C16-C17 106°; C15-C16-C17-O18 96°; C16-C17-C19-N20 -17°; hydrogen bond N1-H···O18 2.09 Å	5.8